# Ladder of single atoms of Cl, Na and O, Na9Cl3O4, calculated

Start (Å):
Cl (-0.07, 1.91, 0.03); Na (-0.01, 3.85, 0.00); Na (0.02, 5.74, 0.05); Na (0.12, 7.67, -0.06); Na (0.03, 9.55, 0.10); Cl (0.01, 11.46, 0.03); O (4.07, -0.05, 0.07); Na (4.06, 1.96, 0.05); Na (4.02, 3.91, 0.09); Na (4.00, 5.77, -0.03); Na (4.04, 7.76, -0.01); Na (3.99, 9.58, -0.05); Cl (3.96, 11.53, -0.06); O (2.11, 2.15, -0.06); O (2.07, 6.13, -0.06); O (2.09, 9.82, -0.03)

Relaxed: Na9Cl3O4
Energy released: 31.5 eV, ±2%


# Pair of linked rings of single atoms of Br and K, K12Br12

Start (Å):
K (6.71, -0.02, -0.10); K (5.47, 3.30, -0.03); K (3.18, 5.46, -0.03); K (0.06, 6.31, -0.09); K (-3.37, 5.84, 0.04); K (-5.51, 3.20, 0.08); K (-6.37, 0.00, 0.01); K (-5.52, -3.18, 0.01); K (-3.39, -5.83, 0.00); K (-0.02, -6.31, 0.11); K (3.12, -5.39, 0.02); K (5.49, -3.28, 0.04); Br (13.46, -0.09, -0.01); Br (12.20, -0.09, 3.22); Br (9.88, 0.00, 5.40); Br (6.75, -0.01, 6.36); Br (3.26, -0.04, 5.79); Br (1.15, 0.02, 3.15); Br (0.49, 0.06, 0.03); Br (1.15, 0.11, -3.18); Br (3.21, 0.00, -5.71); Br (6.74, 0.03, -6.34); Br (9.85, 0.06, -5.44); Br (12.23, 0.08, -3.25)

Relaxed: K3Br10, K9 and Br2
Energy released: 2095 kJ/mol, ±2%

Heated to 2200 K, 1.5 ps at each temperature: K7Br7, K4Br4 and KBr


# Snake of single atoms of Zn, Zn12

Start (Å):
Zn (0.07, -0.06, -0.01); Zn (1.09, 1.69, -0.01); Zn (2.75, 2.81, -0.05); Zn (4.30, 1.49, -0.01); Zn (5.25, -0.26, 0.15); Zn (6.46, -2.03, -0.02); Zn (8.22, -2.73, -0.00); Zn (9.69, -1.24, -0.01); Zn (10.68, 0.66, -0.01); Zn (11.97, 2.20, -0.10); Zn (13.68, 2.48, -0.04); Zn (14.89, 0.97, 0.05)

Relaxed: 12 Zn
Energy released: 1398 kJ/mol, ±2%


# Star of single atoms of Be and O, Be10O11

Start (Å):
O -0.07 5.90 -0.01
Be -0.51 4.24 -0.06
O -1.11 2.72 0.04
Be -1.68 1.05 -0.05
O -2.14 -0.55 -0.03
Be -2.59 -2.26 0.03
O -3.20 -3.91 0.01
Be -1.59 -3.45 0.02
O -0.24 -2.32 -0.01
Be 1.24 -1.44 -0.08
O 2.64 -0.41 0.04
Be 4.05 0.69 -0.06
O 5.48 1.51 0.00
Be 2.72 1.89 -0.04
O 0.81 1.85 -0.02
Be -2.63 1.87 0.05
O -4.21 1.88 0.00
Be -3.95 0.73 -0.07
O 1.58 -3.37 0.04
Be 2.86 -4.46 0.05
O 2.58 -2.26 0.05

Relaxed: Be10O11
Energy released: 43.1 eV, ±2%


# Stick-man of single atoms of B and N, B9N9

Start (Å):
B 0.91 1.52 0.08
B -0.83 1.64 0.10
N -1.80 -0.01 -0.01
N -0.96 -1.56 -0.04
B 0.78 -1.53 -0.08
N -0.09 -3.55 -0.03
N 0.00 -5.33 0.04
N 0.03 -7.06 0.12
B -4.17 -1.88 0.09
B -2.53 -2.56 -0.05
N 2.45 -2.60 -0.02
B 4.08 -2.04 0.01
N -2.95 -11.71 0.02
B -2.13 -10.42 -0.09
N -1.22 -8.94 -0.02
B 1.31 -9.02 0.03
B 2.12 -10.32 -0.03
N 2.97 -11.74 0.12

Relaxed: B6N6 and B3N3
Energy released: 901 kcal/mol, ±2%

Heated to 2200 K, 1.5 ps at each temperature: B9N7 and N2


# Stick-man of single atoms of C and F, C12F8

Start (Å):
C 1.46 -0.16 0.04
C 0.59 1.17 -0.06
C -0.58 1.33 0.02
C -1.51 -0.08 0.01
C -0.80 -1.29 0.02
C 0.72 -1.33 0.12
F -0.15 -4.42 -0.02
F -0.01 -5.86 -0.12
C -3.39 -0.97 -0.00
C -2.23 -1.68 -0.05
C -1.20 -2.27 -0.03
C 1.06 -2.27 0.05
C 2.32 -1.66 0.04
C 3.50 -0.98 0.03
F -2.50 -9.80 0.00
F -1.70 -8.66 0.05
F -1.09 -7.60 -0.09
F 1.00 -7.60 0.02
F 1.75 -8.76 0.12
F 2.54 -9.78 -0.01

Relaxed: C12, 3 F2 and 2 F
Energy released: 2992 kJ/mol, ±2%

Heated to 2200 K, 1.5 ps at each temperature: C12F, 2 F2 (fluorine) and 3 F